Bond strengths, calculated (gas phase, 298.15 K, some bonds left out, ±0.5 kcal/mol)

C=CC1CCCN1C#Cc1ccncc1:

bond	radicals formed	bond dissociation enthalpy (kcal/mol)
C-C	[CH]=C (vinyl radical) + C(#CN1[CH]CCC1)c1ccncc1	93.4
C-N	C=CC1CCC[N]1 + [C]#Cc1ccncc1	115.4
C-C	[C]#CN1CCCC1C=C + [c]1ccncc1	119.4
C-H	[CH]=CC1CCCN1C#Cc1ccncc1 + [H] (hydrogen atom)	112.1
C-H	C=[C]C1CCCN1C#Cc1ccncc1 + [H] (hydrogen atom)	108.4
C-H	C=C[C]1CCCN1C#Cc1ccncc1 + [H] (hydrogen atom)	76.5
C-H	C=CC1C[CH]CN1C#Cc1ccncc1 + [H] (hydrogen atom)	98.1
C-H	C=CC1CC[CH]N1C#Cc1ccncc1 + [H] (hydrogen atom)	91.2
C-H	C=CC1CCCN1C#Cc1[c]cncc1 + [H] (hydrogen atom)	114.1
C-H	C=CC1CCCN1C#Cc1c[c]ncc1 + [H] (hydrogen atom)	107.1

CC(C)CC(C)(O)C#N:

bond	radicals formed	bond dissociation enthalpy (kcal/mol)
C-C	[CH3] (methyl radical) + C[CH]CC(C)(O)C#N	86.8
C-C	C[CH]C (isopropyl radical) + [CH2]C(C)(O)C#N	88.2
C-C	[CH2]C(C)C + C[C](O)C#N	76.0
C-C	CC(C)C[C](O)C#N + [CH3] (methyl radical)	76.4
C-O	C[C](C#N)CC(C)C + [OH] (hydroxyl radical)	83.3
C-C	C[C](O)CC(C)C + [C]#N	111.9
C-H	[CH2]C(C)CC(C)(O)C#N + [H] (hydrogen atom)	102.0
C-H	C[C](C)CC(C)(O)C#N + [H] (hydrogen atom)	94.9
C-H	CC(C)[CH]C(C)(O)C#N + [H] (hydrogen atom)	100.1
C-H	[CH2]C(O)(C#N)CC(C)C + [H] (hydrogen atom)	103.5
O-H	CC(C)CC(C)([O])C#N + [H] (hydrogen atom)	105.8